# Conformers of ClCCOCOCc1cccs1 (calculated, gas phase, atoms numbered as in the SMILES, hydrogens last, ±0.4 kJ/mol)

conformer: shape | energy above the lowest (kJ/mol)
- 1: Cl1-C2-C3-O4 69°; C2-C3-O4-C5 -169°; C3-O4-C5-O6 67°; O4-C5-O6-C7 61°; C5-O6-C7-C8 59° | 0.0
- 2: Cl1-C2-C3-O4 179°; C2-C3-O4-C5 179°; C3-O4-C5-O6 -67°; O4-C5-O6-C7 -64°; C5-O6-C7-C8 -63° | 2.3
- 3: Cl1-C2-C3-O4 -179°; C2-C3-O4-C5 -95°; C3-O4-C5-O6 -71°; O4-C5-O6-C7 -66°; C5-O6-C7-C8 -66° | 5.1
- 4: Cl1-C2-C3-O4 -172°; C2-C3-O4-C5 -91°; C3-O4-C5-O6 69°; O4-C5-O6-C7 69°; C5-O6-C7-C8 -176° | 5.8
- 5: Cl1-C2-C3-O4 -68°; C2-C3-O4-C5 170°; C3-O4-C5-O6 -64°; O4-C5-O6-C7 -63°; C5-O6-C7-C8 -176° | 8.8